Calculated conformers (gas phase, atoms numbered as in the SMILES, hydrogens last, ±0.1 kcal/mol):

CN[C@@H]1CCCC[C@@]1(NO)C(C)(C)C:

| conformer | shape | relative energy (kcal/mol) |
| --- | --- | --- |
| 1 | C1-N2-C3-C4 -80°; C7-C8-N9-O10 63°; C8-N9-O10-H29 -125°; C7-C8-C11-C12 86°; N2 on C3 equatorial; N9 on C8 axial; C11 on C8 equatorial | 0.00 |
| 2 | C1-N2-C3-C4 -86°; C7-C8-N9-O10 -65°; C8-N9-O10-H29 129°; C7-C8-C11-C12 -46°; N2 on C3 equatorial; N9 on C8 axial; C11 on C8 equatorial | 1.72 |
| 3 | C1-N2-C3-C4 -81°; C7-C8-N9-O10 -69°; C8-N9-O10-H29 128°; C7-C8-C11-C12 171° | 3.31 |
| 4 | C1-N2-C3-C4 -69°; C7-C8-N9-O10 -58°; C8-N9-O10-H29 125°; C7-C8-C11-C12 -172°; hydrogen bond N2-H···O10 2.23 Å | 4.24 |

CN[C@@H]1CCCC[C@]1(NO)C(C)(C)C:

| conformer | shape | relative energy (kcal/mol) |
| --- | --- | --- |
| 1 | C1-N2-C3-C4 -63°; C7-C8-N9-O10 166°; C8-N9-O10-H29 128°; C7-C8-C11-C12 82°; N2 on C3 axial; N9 on C8 axial; C11 on C8 equatorial | 0.00 |
| 2 | C1-N2-C3-C4 -67°; C7-C8-N9-O10 -54°; C8-N9-O10-H29 -127°; C7-C8-C11-C12 151°; N2 on C3 equatorial; N9 on C8 equatorial; C11 on C8 axial | 1.63 |
| 3 | C1-N2-C3-C4 -62°; C7-C8-N9-O10 66°; C8-N9-O10-H29 -122°; C7-C8-C11-C12 153°; N2 on C3 equatorial; N9 on C8 equatorial; C11 on C8 axial | 2.40 |
| 4 | C1-N2-C3-C4 -101°; C7-C8-N9-O10 152°; C8-N9-O10-H29 123°; C7-C8-C11-C12 170°; N2 on C3 axial; N9 on C8 axial; C11 on C8 equatorial | 2.85 |
| 5 | C1-N2-C3-C4 43°; C7-C8-N9-O10 -48°; C8-N9-O10-H29 123°; C7-C8-C11-C12 72°; N2 on C3 axial; N9 on C8 axial; C11 on C8 equatorial | 3.98 |

C1CC[C@@H]2CCO[C@@H]2NC1:

| conformer | shape | relative energy (kcal/mol) |
| --- | --- | --- |
| 1 | differs in other angles | 0.00 |
| 2 | differs in other angles | 0.58 |
| 3 | differs in other angles | 2.09 |
| 4 | differs in other angles | 3.10 |
| 5 | differs in other angles | 5.73 |

OC[C@@H](CB(O)O)C1CCC1:

| conformer | shape | relative energy (kcal/mol) |
| --- | --- | --- |
| 1 | H12-O1-C2-C3 52°; O1-C2-C3-C4 51°; C2-C3-C4-B5 -67°; C3-C4-B5-O6 147°; C4-B5-O6-H18 -6° | 0.00 |
| 2 | H12-O1-C2-C3 -178°; O1-C2-C3-C4 58°; C2-C3-C4-B5 63°; C3-C4-B5-O6 -3°; C4-B5-O6-H18 -179° | 2.32 |
| 3 | H12-O1-C2-C3 175°; O1-C2-C3-C4 -59°; C2-C3-C4-B5 62°; C3-C4-B5-O6 -121°; C4-B5-O6-H18 7° | 2.42 |
| 4 | H12-O1-C2-C3 -177°; O1-C2-C3-C4 56°; C2-C3-C4-B5 -70°; C3-C4-B5-O6 -56°; C4-B5-O6-H18 -179° | 4.35 |
| 5 | H12-O1-C2-C3 -71°; O1-C2-C3-C4 -55°; C2-C3-C4-B5 72°; C3-C4-B5-O6 75°; C4-B5-O6-H18 1° | 4.86 |

NCn1ncc2ccccc21:

| conformer | shape | relative energy (kcal/mol) |
| --- | --- | --- |
| 1 | H12-N1-C2-N3 -59°; N1-C2-N3-N4 -79° | 0.00 |
| 2 | H12-N1-C2-N3 -71°; N1-C2-N3-N4 107° | 2.09 |
| 3 | H12-N1-C2-N3 76°; N1-C2-N3-N4 89° | 3.70 |

O=C(O)C/C=C\C(=O)Cc1ccccc1:

| conformer | shape | relative energy (kcal/mol) |
| --- | --- | --- |
| 1 | O1-C2-O3-H16 -179°; O1-C2-C4-C5 102°; C2-C4-C5-C6 93°; C5-C6-C7-O8 -26°; C6-C7-C9-C10 69°; hydrogen bond O3-H···O8 1.77 Å | 0.00 |
| 2 | O1-C2-O3-H16 180°; O1-C2-C4-C5 -103°; C2-C4-C5-C6 -94°; C5-C6-C7-O8 26°; C6-C7-C9-C10 66°; hydrogen bond O3-H···O8 1.77 Å | 0.11 |
| 3 | O1-C2-O3-H16 0°; O1-C2-C4-C5 1°; C2-C4-C5-C6 -179°; C5-C6-C7-O8 -2°; C6-C7-C9-C10 67° | 0.76 |
| 4 | O1-C2-O3-H16 0°; O1-C2-C4-C5 -1°; C2-C4-C5-C6 179°; C5-C6-C7-O8 0°; C6-C7-C9-C10 -67° | 0.77 |
| 5 | O1-C2-O3-H16 -1°; O1-C2-C4-C5 15°; C2-C4-C5-C6 60°; C5-C6-C7-O8 12°; C6-C7-C9-C10 54° | 1.41 |